# Geometry (computed, gas phase, Å, at the energy minimum)

## CN(C)[C@H]1C[C@H](C(F)(F)F)CCC1=O, C9H14F3NO

Rotational constants (GHz): 1.205, 0.458, 0.402

28
C9H14F3NO
C -2.655 0.789 0.526
N -1.527 1.290 -0.247
C -1.950 1.705 -1.575
C -0.349 0.448 -0.276
C 0.307 0.365 1.111
C 1.587 -0.473 1.160
C 2.787 0.248 0.586
F 3.904 -0.474 0.745
F 2.685 0.511 -0.728
F 2.988 1.421 1.197
C 1.376 -1.855 0.539
C 0.736 -1.805 -0.852
C -0.520 -0.960 -0.850
O -1.574 -1.374 -1.278
H -3.137 -0.082 0.071
H -3.389 1.589 0.610
H -2.342 0.531 1.535
H -2.359 0.883 -2.174
H -2.716 2.473 -1.476
H -1.103 2.140 -2.106
H 0.364 0.941 -0.944
H -0.394 -0.098 1.807
H 0.486 1.378 1.466
H 1.859 -0.608 2.209
H 2.315 -2.404 0.503
H 0.712 -2.407 1.206
H 1.433 -1.368 -1.569
H 0.473 -2.803 -1.196

## CN(C)[C@H]1C[C@@H](C(F)(F)F)CCC1=O, C9H14F3NO

Rotational constants (GHz): 1.254, 0.400, 0.347

28
C9H14F3NO
C -0.308 -2.427 1.250
N -1.156 -1.702 0.313
C -1.708 -2.592 -0.696
C -0.578 -0.505 -0.257
C -0.309 0.567 0.807
C 0.144 1.874 0.161
C 0.318 2.955 1.200
F -0.819 3.187 1.867
F 1.250 2.637 2.109
F 0.690 4.116 0.646
C 1.430 1.667 -0.636
C 1.217 0.605 -1.714
C 0.677 -0.679 -1.119
O 1.205 -1.751 -1.310
H 0.566 -2.885 0.776
H 0.026 -1.767 2.048
H -0.907 -3.213 1.708
H -0.943 -3.068 -1.318
H -2.284 -3.371 -0.198
H -2.386 -2.032 -1.339
H -1.334 -0.088 -0.936
H 0.471 0.230 1.491
H -1.221 0.707 1.385
H -0.640 2.241 -0.508
H 1.753 2.601 -1.092
H 2.221 1.345 0.044
H 2.139 0.376 -2.243
H 0.486 0.971 -2.441

## CN(C)[C@H]1C[C@H](Cc2ccccc2)CCC1=O, C15H21NO

Rotational constants (GHz): 0.807, 0.290, 0.238

38
C15H21NO
C 1.582 -2.694 -1.595
N 1.434 -1.248 -1.687
C 2.442 -0.672 -2.561
C 1.322 -0.544 -0.427
C 0.081 -0.968 0.372
C -0.148 -0.101 1.613
C -0.551 1.344 1.279
C -1.832 1.421 0.495
C -1.825 1.599 -0.888
C -3.013 1.620 -1.612
C -4.229 1.464 -0.958
C -4.251 1.289 0.422
C -3.061 1.267 1.140
C 1.087 -0.153 2.514
C 2.370 0.234 1.770
C 2.530 -0.589 0.509
O 3.526 -1.240 0.280
H 1.515 -3.104 -2.602
H 0.766 -3.119 -1.015
H 2.533 -3.004 -1.153
H 2.265 0.400 -2.659
H 2.347 -1.119 -3.550
H 3.466 -0.828 -2.205
H 1.196 0.515 -0.683
H 0.201 -2.002 0.701
H -0.781 -0.936 -0.295
H -0.985 -0.538 2.165
H -0.665 1.889 2.219
H 0.242 1.847 0.722
H -0.881 1.717 -1.405
H -2.986 1.758 -2.683
H -5.154 1.483 -1.518
H -5.193 1.174 0.939
H -3.084 1.135 2.214
H 0.952 0.499 3.379
H 1.201 -1.170 2.896
H 2.327 1.287 1.481
H 3.253 0.089 2.389

## CN(C)[C@H]1C[C@@H](Cc2ccccc2)CCC1=O, C15H21NO

Rotational constants (GHz): 1.272, 0.198, 0.190

38
C15H21NO
C -1.185 3.406 2.204
N -1.768 2.962 0.946
C -3.190 3.262 0.893
C -1.473 1.596 0.565
C 0.022 1.365 0.310
C 0.297 -0.022 -0.262
C 1.789 -0.189 -0.568
C 2.108 -1.486 -1.261
C 2.708 -2.544 -0.579
C 2.965 -3.752 -1.220
C 2.625 -3.919 -2.557
C 2.029 -2.869 -3.250
C 1.774 -1.665 -2.605
C -0.207 -1.092 0.701
C -1.697 -0.915 1.002
C -1.988 0.488 1.487
O -2.571 0.709 2.526
H -0.109 3.242 2.199
H -1.616 2.911 3.079
H -1.351 4.479 2.293
H -3.768 2.757 1.674
H -3.325 4.338 1.003
H -3.585 2.971 -0.080
H -1.979 1.427 -0.395
H 0.581 1.471 1.243
H 0.372 2.144 -0.369
H -0.254 -0.124 -1.205
H 2.112 0.646 -1.194
H 2.352 -0.123 0.367
H 2.977 -2.419 0.462
H 3.433 -4.561 -0.675
H 2.825 -4.855 -3.057
H 1.767 -2.988 -4.292
H 1.316 -0.850 -3.151
H -0.028 -2.088 0.296
H 0.361 -1.019 1.634
H -2.268 -1.078 0.083
H -2.051 -1.618 1.754